Calculated isomers of C8H10N2S (gas phase, 298.15 K, ±0.5 kcal/mol)

isomer: ΔH relative to the lowest isomer listed (kcal/mol)
c1nsc2c1[C@@H]1CCN[C@@H]1C2: 14.4
CC(C)(C)C#Cc1cnsn1: 40.7
N#CC[C@@H](N)Cc1cccs1: 10.8
CSc1nccc(C2CC2)n1: 21.1
c1cc2c(nn1)CCSCC2: 25.7
c1cc2c(nn1)CCCCS2: 25.8
CNC(=S)Nc1ccccc1: 0.0
Nc1ccc(N2C[C@@H]2S)cc1: 32.2
C/N=C(\S)Cc1ccncc1: 15.8
c1cc2c(cn1)NCSCC2: 10.8
CSc1ccnc(C2CC2)n1: 20.6
c1cnc2c(c1)NCSCC2: 10.1